Electron affinities of radicals, computed (isolated molecules, 298.15 K, ±0.02 eV)

radical: anion, electron affinity (eV)
COC1CCC(C[NH])C(Cl)C1: COC1CCC(C[NH-])C(Cl)C1, 1.062
COC1CC[C](C#N)CC1C: COC1CC[C-](C#N)CC1C, 1.360
COC1CC[C](C(N)=O)C(SC)C1: COC1CC[C-](C(N)=O)C(SC)C1, 1.826
COC1CC([S])CCC1C: COC1CC([S-])CCC1C, 2.238
COC1CCC(C(C)C)C([O])C1: COC1CCC(C(C)C)C([O-])C1, 2.238
COC1CC(Cl)CC[C]1S(C)(=O)=O: COC1CC(Cl)CC[C-]1S(C)(=O)=O, 2.368
[CH2]S(=O)(=O)C1CCC(Cl)CC1OC: [CH2-]S(=O)(=O)C1CCC(Cl)CC1OC, 2.480
COC1CCC(C([NH])=O)C(SC)C1: COC1CCC(C([NH-])=O)C(SC)C1, 3.070